# Conformers, computed (gas phase, atoms numbered as in the SMILES, hydrogens last, machine-learned potential, ±0.4 kJ/mol)

## CN(C)c1[nH]cnc1O[C@@H]1SCCC[C@@H]1CN

conformer	shape	relative energy (kJ/mol)
1	C1-N2-C4-N5 96°; N7-C8-O9-C10 -50°; C8-O9-C10-S11 -80°; C14-C15-C16-N17 67°; C15-C16-N17-H36 56°; O9 on C10 axial; C16 on C15 equatorial	0.00
2	C1-N2-C4-N5 -129°; N7-C8-O9-C10 -41°; C8-O9-C10-S11 -79°; C14-C15-C16-N17 68°; C15-C16-N17-H36 56°; O9 on C10 axial; C16 on C15 equatorial	0.16
3	C1-N2-C4-N5 10°; N7-C8-O9-C10 -57°; C8-O9-C10-S11 -61°; C14-C15-C16-N17 -52°; C15-C16-N17-H36 -52°; O9 on C10 axial; C16 on C15 equatorial	8.61
4	C1-N2-C4-N5 140°; N7-C8-O9-C10 108°; C8-O9-C10-S11 -45°; C14-C15-C16-N17 65°; C15-C16-N17-H36 -77°; O9 on C10 axial; C16 on C15 equatorial	10.47
5	C1-N2-C4-N5 119°; N7-C8-O9-C10 -28°; C8-O9-C10-S11 -133°; C14-C15-C16-N17 62°; C15-C16-N17-H36 -174°; O9 on C10 equatorial; C16 on C15 axial	16.43

## CN(C)c1[nH]cnc1O[C@@H]1SCCC[C@H]1CN

conformer	shape	relative energy (kJ/mol)
1	C1-N2-C4-N5 115°; N7-C8-O9-C10 -47°; C8-O9-C10-S11 -75°; C14-C15-C16-N17 -155°; C15-C16-N17-H36 177°; O9 on C10 equatorial; C16 on C15 equatorial	0.00
2	C1-N2-C4-N5 -120°; N7-C8-O9-C10 9°; C8-O9-C10-S11 -160°; C14-C15-C16-N17 -178°; C15-C16-N17-H36 56°; O9 on C10 axial; C16 on C15 axial	0.10
3	C1-N2-C4-N5 -120°; N7-C8-O9-C10 20°; C8-O9-C10-S11 -159°; C14-C15-C16-N17 -151°; C15-C16-N17-H36 -157°; O9 on C10 axial; C16 on C15 axial	3.63
4	C1-N2-C4-N5 118°; N7-C8-O9-C10 -11°; C8-O9-C10-S11 -149°; C14-C15-C16-N17 -177°; C15-C16-N17-H36 175°; O9 on C10 axial; C16 on C15 axial	11.10
5	C1-N2-C4-N5 112°; N7-C8-O9-C10 42°; C8-O9-C10-S11 -174°; C14-C15-C16-N17 -65°; C15-C16-N17-H36 -55°; O9 on C10 axial; C16 on C15 axial	12.17

## CN(C)c1c(C(C)(C)CF)ccc([P@@](C)CO)c1[Si](C)(C)C

conformer	shape	relative energy (kJ/mol)
1	C1-N2-C4-C5 -105°; C4-C5-C6-C7 157°; C5-C6-C9-F10 55°; C12-C13-P14-C15 -24°; C13-P14-C16-O17 -54°	0.00
2	C1-N2-C4-C5 -91°; C4-C5-C6-C7 167°; C5-C6-C9-F10 179°; C12-C13-P14-C15 16°; C13-P14-C16-O17 -49°	6.77
3	C1-N2-C4-C5 -65°; C4-C5-C6-C7 83°; C5-C6-C9-F10 -75°; C12-C13-P14-C15 -42°; C13-P14-C16-O17 -177°	8.29
4	C1-N2-C4-C5 67°; C4-C5-C6-C7 157°; C5-C6-C9-F10 -60°; C12-C13-P14-C15 -51°; C13-P14-C16-O17 -179°	13.51
5	C1-N2-C4-C5 -62°; C4-C5-C6-C7 -154°; C5-C6-C9-F10 -175°; C12-C13-P14-C15 -121°; C13-P14-C16-O17 -166°	27.33

## CN(C)c1c(C(C)(C)CNN)[nH]c(O)c1[N+](=O)[O-]

conformer	shape	relative energy (kJ/mol)
1	C1-N2-C4-C5 -115°; C4-C5-C6-C7 71°; C5-C6-C9-N10 -62°; C6-C9-N10-N11 -178°; C9-N10-N11-H34 80°; hydrogen bond O14-H···O17 1.78 Å	0.00
2	C1-N2-C4-C5 -114°; C4-C5-C6-C7 24°; C5-C6-C9-N10 65°; C6-C9-N10-N11 89°; C9-N10-N11-H34 84°; hydrogen bond O14-H···O17 1.77 Å	7.44
3	C1-N2-C4-C5 -113°; C4-C5-C6-C7 180°; C5-C6-C9-N10 60°; C6-C9-N10-N11 -178°; C9-N10-N11-H34 -32°; hydrogen bond O14-H···O17 1.79 Å	12.70
4	C1-N2-C4-C5 115°; C4-C5-C6-C7 178°; C5-C6-C9-N10 -176°; C6-C9-N10-N11 94°; C9-N10-N11-H34 86°; hydrogen bond O14-H···O18 1.79 Å	15.20

## CN(C)c1c(/C=N\O)c(N)cc2[nH]ncc12

conformer	shape	relative energy (kJ/mol)
1	C1-N2-C4-C5 -69°; C4-C5-C6-N7 131°; C6-N7-O8-H24 -176°; C5-C9-N10-H25 172°; hydrogen bond N10-H···O8 1.97 Å	0.00
2	C1-N2-C4-C5 157°; C4-C5-C6-N7 -47°; C6-N7-O8-H24 31°; C5-C9-N10-H25 -166°	11.08

## CN(C)c1c(/C=N\O)ccc2c1[C@@](C)(CCOC1CC1)CCC2

conformer	shape	relative energy (kJ/mol)
1	C1-N2-C4-C5 64°; C4-C5-C6-N7 113°; C6-N7-O8-H31 -179°; C12-C13-C15-C16 42°; C13-C15-C16-O17 67°	0.00
2	C1-N2-C4-C5 62°; C4-C5-C6-N7 -137°; C6-N7-O8-H31 176°; C12-C13-C15-C16 50°; C13-C15-C16-O17 -164°	1.33
3	C1-N2-C4-C5 76°; C4-C5-C6-N7 141°; C6-N7-O8-H31 -177°; C12-C13-C15-C16 168°; C13-C15-C16-O17 170°	3.72
4	C1-N2-C4-C5 75°; C4-C5-C6-N7 141°; C6-N7-O8-H31 -176°; C12-C13-C15-C16 159°; C13-C15-C16-O17 62°	4.32
5	C1-N2-C4-C5 61°; C4-C5-C6-N7 -139°; C6-N7-O8-H31 177°; C12-C13-C15-C16 173°; C13-C15-C16-O17 175°	5.49